## Computed conformers of C=C[C@@H](CC(C)=O)S/C=C\N(C)C (isolated molecules, atoms numbered as in the SMILES, hydrogens last, ±0.004 eV)

conformer	shape	ΔE (eV)
1	C1-C2-C3-C4 132°; C2-C3-C4-C5 -170°; C3-C4-C5-C6 -130°; C2-C3-S8-C9 63°; C3-S8-C9-C10 50°	0.000
2	C1-C2-C3-C4 131°; C2-C3-C4-C5 -171°; C3-C4-C5-C6 -139°; C2-C3-S8-C9 64°; C3-S8-C9-C10 92°	0.002
3	C1-C2-C3-C4 132°; C2-C3-C4-C5 -166°; C3-C4-C5-C6 -144°; C2-C3-S8-C9 62°; C3-S8-C9-C10 48°	0.003
4	C1-C2-C3-C4 129°; C2-C3-C4-C5 -171°; C3-C4-C5-C6 -133°; C2-C3-S8-C9 68°; C3-S8-C9-C10 95°	0.012
5	C1-C2-C3-C4 119°; C2-C3-C4-C5 -173°; C3-C4-C5-C6 -119°; C2-C3-S8-C9 -63°; C3-S8-C9-C10 97°	0.052